Reaction enthalpies from bond strengths, computed (isolated molecules, 298.15 K, bond dissociation enthalpies in kJ/mol, ±1.9 kJ/mol)

C=CC(=O)CCl + bromine, BrBr -> C=CC(=O)Br + ClCBr: ΔH -34 kJ/mol
  broken: C-C in C=CC(=O)CCl 331, Br-Br in bromine, BrBr 192
  formed: C-Br in C=CC(=O)Br 287, C-Br in ClCBr 270